**Isomers (calculated, isolated molecules, 298.15 K, from a machine-learned potential, ±1.9 kJ/mol)**

C12H8O

isomer,enthalpy above the lowest of these (kJ/mol)
C#Cc1ccc(-c2ccco2)cc1,0
C#CCC(=O)c1cccc(C#C)c1,128

C10H14

isomer,enthalpy above the lowest of these (kJ/mol)
CCc1c(C)cccc1C,0
CC#C[C@@H]1CCC=C[C@H]1C,200
C=CC/C=C/C=C/C(=C)C,212
C#C[C@@H]1CCC[C@H](C=C)C1,224
C#C/C=C\C=C\C(C)(C)C,259
CC#CC=C=CC(C)(C)C,312
C#CC/C=C/CC1CCC1,327
C1=C(C2CC2)C[C@@H]1C1CC1,334

C4H5NO3S2

isomer,enthalpy above the lowest of these (kJ/mol)
NS(=O)(=O)c1ccsc1O,0
CS(=O)(=O)c1cc(O)sn1,56
NS(=O)(=O)c1ccc(S)o1,70